# Calculated geometry and vibrations (gas phase, Å, at the energy minimum)

## C=C/C=C/N[C@@H](C=C)COC, C9H15NO

Vibrational wavenumbers, cm⁻¹: 45, 76, 90, 106, 118, 132, 167, 200, 230, 238, 284, 317, 368, 383, 459, 480, 563, 592, 662, 679, 744, 842, 865, 888, 947, 954, 963, 977, 1009, 1019, 1024, 1040, 1118, 1152, 1171, 1189, 1207, 1232, 1243, 1277, 1303, 1308, 1319, 1327, 1352, 1392, 1419, 1442, 1463, 1481, 1501, 1509, 1523, 1527, 1655, 1695, 1709, 2967, 2988, 3001, 3035, 3058, 3139, 3145, 3147, 3149, 3160, 3164, 3181, 3242, 3250, 3591
Zero-point energy: 593 kJ/mol
Entropy at 298.15 K (vibrations below 60 cm^-1 counted as 60): 468.9 J/(mol K)
Rotational constants (GHz): 1.948, 0.495, 0.428

26
C=C/C=C/N[C@@H](C=C)COC
C 2.8339 -3.2572 1.6149
C 2.2451 -2.7983 0.5020
C 1.4179 -1.6113 0.4384
C 0.8620 -1.1998 -0.7166
N 0.0951 -0.0647 -0.9176
C -0.4929 0.6190 0.2146
C 0.4755 1.5056 0.9507
C 1.6973 1.8146 0.5255
C -1.6375 1.4796 -0.2905
O -2.5762 0.6532 -0.9413
C -3.6541 1.4019 -1.4576
H 2.7182 -2.7436 2.5602
H 3.4391 -4.1510 1.6023
H 2.3853 -3.3409 -0.4276
H 1.2749 -1.0478 1.3512
H 1.0367 -1.7689 -1.6222
H -0.5659 -0.1688 -1.6712
H -0.9059 -0.1137 0.9228
H 0.1053 1.9166 1.8839
H 2.3332 2.4746 1.0968
H 2.0849 1.3992 -0.3939
H -2.1030 2.0042 0.5511
H -1.2436 2.2299 -0.9873
H -4.1857 1.9259 -0.6584
H -3.3079 2.1374 -2.1896
H -4.3317 0.7045 -1.9407

## C=C/C=C\N[C@@H](C=C)COC, C9H15NO

Vibrational wavenumbers, cm⁻¹: 33, 63, 76, 105, 106, 128, 140, 197, 211, 236, 308, 332, 363, 392, 404, 517, 596, 643, 671, 688, 749, 789, 891, 901, 936, 955, 960, 986, 1009, 1011, 1024, 1052, 1090, 1126, 1167, 1187, 1213, 1222, 1233, 1274, 1301, 1316, 1325, 1332, 1392, 1401, 1416, 1441, 1468, 1481, 1501, 1505, 1508, 1523, 1649, 1693, 1701, 2968, 2989, 3001, 3036, 3059, 3143, 3145, 3148, 3151, 3160, 3178, 3197, 3243, 3250, 3581
Zero-point energy: 593 kJ/mol
Entropy at 298.15 K (vibrations below 60 cm^-1 counted as 60): 475.0 J/(mol K)
Rotational constants (GHz): 1.222, 0.631, 0.438

26
C=C/C=C\N[C@@H](C=C)COC
C -1.1134 -3.8870 -1.8515
C -0.7415 -2.7646 -1.2194
C -0.9059 -2.5381 0.2014
C -0.5407 -1.4170 0.8542
N 0.0821 -0.3087 0.2967
C -0.0732 0.9645 0.9772
C 0.7023 1.0429 2.2631
C 1.6483 0.1853 2.6400
C 0.4157 2.0559 0.0423
O -0.3577 2.0104 -1.1360
C 0.0730 2.9662 -2.0791
H -1.5712 -4.7056 -1.3124
H -0.9665 -4.0080 -2.9141
H -0.2802 -1.9790 -1.8082
H -1.3460 -3.3333 0.7874
H -0.6865 -1.3522 1.9242
H -0.0808 -0.2041 -0.6932
H -1.1308 1.1697 1.1940
H 0.4605 1.8900 2.8956
H 2.1802 0.3240 3.5696
H 1.9026 -0.6690 2.0290
H 1.4737 1.8824 -0.1887
H 0.3219 3.0337 0.5278
H 1.1152 2.7956 -2.3640
H -0.0209 3.9804 -1.6807
H -0.5604 2.8654 -2.9551

## CN(C)CNC(=O)c1nn[nH]n1, C5H10N6O

Vibrational wavenumbers, cm⁻¹: 39, 51, 76, 93, 162, 208, 254, 258, 270, 291, 371, 409, 448, 484, 561, 624, 628, 692, 741, 804, 815, 849, 985, 1041, 1056, 1066, 1073, 1081, 1123, 1128, 1189, 1198, 1227, 1244, 1277, 1326, 1344, 1383, 1406, 1444, 1466, 1467, 1486, 1488, 1500, 1513, 1521, 1529, 1586, 1769, 2956, 2970, 3073, 3076, 3084, 3122, 3139, 3144, 3616, 3653
Zero-point energy: 466 kJ/mol
Entropy at 298.15 K (vibrations below 60 cm^-1 counted as 60): 446.5 J/(mol K)
Rotational constants (GHz): 2.164, 0.496, 0.448

22
CN(C)CNC(=O)c1nn[nH]n1
C 0.3769 2.2540 0.7842
N 1.4268 1.7507 -0.0863
C 1.1172 2.0082 -1.4804
C 1.7296 0.3652 0.1613
N 0.6392 -0.5737 -0.0897
C -0.1561 -1.0352 0.9026
O -0.0460 -0.7628 2.0808
C -1.2240 -1.9526 0.4025
N -1.4024 -2.2490 -0.9076
N -2.4173 -3.0682 -0.9665
N -2.8031 -3.2305 0.2859
N -2.1033 -2.5647 1.1831
H 0.2919 3.3310 0.6506
H 0.6263 2.0421 1.8211
H -0.6015 1.8028 0.5694
H 0.1768 1.5390 -1.8042
H 1.9268 1.6411 -2.1107
H 1.0236 3.0815 -1.6351
H 2.5661 0.0765 -0.4727
H 2.0050 0.2437 1.2056
H 0.4261 -0.8767 -1.0256
H -3.5788 -3.8225 0.5320

## N#CCCOC(=O)CCCO, C7H11NO3

Vibrational wavenumbers, cm⁻¹: 43, 56, 83, 109, 117, 182, 189, 216, 276, 316, 347, 375, 408, 428, 487, 580, 621, 730, 831, 852, 862, 902, 939, 960, 1027, 1045, 1069, 1103, 1112, 1120, 1172, 1233, 1252, 1264, 1280, 1310, 1330, 1366, 1382, 1390, 1419, 1459, 1472, 1480, 1489, 1518, 1525, 1809, 2301, 3007, 3043, 3058, 3069, 3072, 3076, 3104, 3123, 3127, 3134, 3809
Zero-point energy: 475 kJ/mol
Entropy at 298.15 K (vibrations below 60 cm^-1 counted as 60): 450.1 J/(mol K)
Rotational constants (GHz): 1.497, 0.898, 0.642

22
N#CCCOC(=O)CCCO
N -3.0533 -0.5005 0.2716
C -2.4024 -1.3467 -0.1709
C -1.5240 -2.3913 -0.6974
C -0.0906 -2.1584 -0.2510
O 0.3048 -0.9091 -0.8085
C 1.3765 -0.3391 -0.2065
O 2.0533 -0.9134 0.6031
C 1.5981 1.0682 -0.6846
C 1.2332 2.0920 0.3937
C -0.2416 2.1013 0.7367
O -0.5492 0.8975 1.4228
H -1.8725 -3.3591 -0.3393
H -1.5875 -2.3862 -1.7843
H -0.0102 -2.1129 0.8331
H 0.5544 -2.9554 -0.6178
H 1.0134 1.2438 -1.5861
H 2.6558 1.1586 -0.9273
H 1.5202 3.0834 0.0411
H 1.8048 1.8846 1.2991
H -0.4683 2.9651 1.3674
H -0.8374 2.1845 -0.1775
H -1.4776 0.6929 1.2827

## O=[N+]([O-])c1ccc(C#CCS)cc1, C9H7NO2S

Vibrational wavenumbers, cm⁻¹: 4, 41, 53, 57, 117, 165, 207, 251, 290, 298, 391, 415, 432, 499, 526, 543, 560, 646, 697, 701, 751, 766, 796, 850, 867, 876, 987, 993, 998, 1016, 1035, 1118, 1133, 1195, 1219, 1269, 1305, 1311, 1336, 1385, 1431, 1470, 1533, 1581, 1646, 1646, 2300, 2710, 3070, 3120, 3209, 3209, 3237, 3237
Zero-point energy: 368 kJ/mol
Entropy at 298.15 K (vibrations below 60 cm^-1 counted as 60): 469.4 J/(mol K)
Rotational constants (GHz): 2.888, 0.216, 0.203

20
O=[N+]([O-])c1ccc(C#CCS)cc1
O -1.1831 -3.8484 2.6271
N -0.8460 -2.7334 2.9969
O -0.7780 -2.3753 4.1633
C -0.4973 -1.7513 1.9632
C -0.5411 -2.1378 0.6325
C -0.2102 -1.2070 -0.3394
C 0.1568 0.0951 0.0217
C 0.4900 1.0516 -0.9858
C 0.7714 1.8547 -1.8439
C 1.0777 2.8208 -2.8859
S 0.2399 2.4674 -4.4640
C 0.1907 0.4531 1.3746
C -0.1360 -0.4711 2.3540
H -0.8286 -3.1454 0.3781
H -0.2350 -1.4792 -1.3841
H 0.8328 3.8286 -2.5588
H 2.1407 2.7993 -3.1227
H -1.0036 2.5385 -3.9783
H 0.4746 1.4579 1.6496
H -0.1159 -0.2182 3.4019

## c1nc2c(s1)SCCCO2, C6H7NOS2

Vibrational wavenumbers, cm⁻¹: 84, 131, 202, 218, 309, 314, 378, 387, 474, 511, 538, 597, 676, 689, 738, 809, 848, 854, 878, 940, 986, 1050, 1070, 1085, 1112, 1216, 1244, 1274, 1320, 1332, 1343, 1398, 1412, 1452, 1462, 1468, 1500, 1549, 3026, 3031, 3049, 3090, 3108, 3117, 3230
Zero-point energy: 332 kJ/mol
Entropy at 298.15 K (vibrations below 60 cm^-1 counted as 60): 384.2 J/(mol K)
Rotational constants (GHz): 1.730, 0.937, 0.654

17
c1nc2c(s1)SCCCO2
C -0.5728 -2.1078 -2.4343
N -1.0939 -0.9403 -2.1809
C -0.3057 -0.2647 -1.2953
C 0.8209 -0.9178 -0.8594
S 0.8754 -2.4748 -1.5906
S 2.0684 -0.3310 0.2021
C 1.0692 0.2001 1.6139
C 0.1854 1.4103 1.3491
C -1.0043 1.1616 0.4406
O -0.6629 0.9863 -0.9368
H -1.0065 -2.8129 -3.1256
H 1.8080 0.4388 2.3793
H 0.4842 -0.6510 1.9639
H 0.7844 2.2223 0.9350
H -0.2148 1.7528 2.3082
H -1.5799 0.2953 0.7784
H -1.6552 2.0329 0.4525